## Computed reaction enthalpies from bond strengths (gas phase, 298.15 K, bond dissociation enthalpies in kJ/mol, from a machine-learned potential, ±2 kJ/mol)

NC1CCC(F)CC1 + ammonia, N → NC1CCC(F)C(N)C1 + hydrogen, [H][H]
Broken: C-H in NC1CCC(F)CC1 419.9, N-H in ammonia, N 448.6
Formed: C-N in NC1CCC(F)C(N)C1 368.4, H-H in hydrogen, [H][H] 435.4
ΔH = 868.5 - 803.8 = 64.7 kJ/mol